Reaction thermochemistry (calculated, isolated molecules, 298.15 K, from a machine-learned potential, ±3 kJ/mol):

| reaction | type | heat of reaction (kJ/mol) |
| --- | --- | --- |
| OCn1nccn1 + chlorine, ClCl ⇌ OC(Cl)n1nccn1 + hydrogen chloride, Cl | chlorination of a saturated carbon | -125.1 |
| OCn1nccn1 + chlorine, ClCl ⇌ OCn1ncc(Cl)n1 + hydrogen chloride, Cl | chlorination of the aromatic ring | -108.6 |
| N#Cc1ccc(F)[nH]1 + nitric acid, O[N+](=O)[O-] ⇌ N#Cc1[nH]c(F)cc1[N+](=O)[O-] + water, O | nitration of the aromatic ring with nitric acid | -100.8 |
| N#Cc1ccc(F)[nH]1 + chlorine, ClCl ⇌ N#Cc1cc(Cl)c(F)[nH]1 + hydrogen chloride, Cl | chlorination of the aromatic ring | -99.7 |
| C=NC(=O)CC(=O)OC + chlorine, ClCl ⇌ C=NC(=O)CC(=O)OCCl + hydrogen chloride, Cl | chlorination of a saturated carbon | -106.3 |
| C=NC(=O)CC(=O)OC + methane, C ⇌ C=NC(=O)CC + methyl formate, COC=O | exchange of groups with methane | 35.3 |
| NC(=O)C(O)C(=O)CF + chlorine, ClCl ⇌ NC(=O)C(O)C(=O)C(F)Cl + hydrogen chloride, Cl | chlorination of a saturated carbon | -115.3 |
| NC(=O)C(O)C(=O)CF + methylamine, CN ⇌ CN=C(CF)C(O)C(N)=O + water, O | imine formation with methylamine | -14.4 |
| O=C1CCC(F)CC1 + hydrogen cyanide, C#N ⇌ N#CC1(O)CCC(F)CC1 | addition of hydrogen cyanide to the carbonyl group | -54.7 |
| O=C1CCC(F)CC1 + chlorine, ClCl ⇌ O=C1CCC(F)(Cl)CC1 + hydrogen chloride, Cl | chlorination of a saturated carbon | -134.4 |
| CSc1nc(Br)ns1 + hydrogen peroxide, OO ⇌ CS(=O)c1nc(Br)ns1 + water, O | oxidation of the sulfur atom with hydrogen peroxide | -189.7 |
| CSc1nc(Br)ns1 + hydrogen chloride, Cl ⇌ CSc1nc(Cl)ns1 + hydrogen bromide, Br | exchange of bromine for chlorine | 2.8 |
| FCNCCl + water, O ⇌ OCNCF + hydrogen chloride, Cl | exchange of chlorine for hydroxyl | 3.9 |
| FCNCCl + chlorine, ClCl ⇌ FCNC(Cl)Cl + hydrogen chloride, Cl | chlorination of a saturated carbon | -106.2 |